Bonds broken and formed, calculated (isolated molecules, 298.15 K, bond dissociation enthalpies in kJ/mol, from a machine-learned potential, ±3 kJ/mol)

CSC1CCC(Cc2ccccc2)C1 + methane (C) -> CC1CCC(Cc2ccccc2)C1 + methanethiol (CS)
Broken: C-S in CSC1CCC(Cc2ccccc2)C1 294.1, C-H in methane (C) 438.0
Formed: C-C in CC1CCC(Cc2ccccc2)C1 360.6, S-H in methanethiol (CS) 360.3
ΔH = 732.1 - 720.9 = 11.2 kJ/mol